Torsional profiles, computed (isolated molecules, the rest relaxed at each angle, atoms numbered as in the SMILES, hydrogens last, machine-learned potential, ±0.1 kcal/mol)

**C#Cc1cccc(CCl)c1**

C6-C7-C8-Cl9 angle (degrees)	torsional energy (kcal/mol)
0	1.0
60	0.2
120	0.3
180	1.1
240	0.3
300	0.2

**C=C(C1CC1)[N+](=O)[O-]**

C1-C2-N6-O7 angle (degrees)	torsional energy (kcal/mol)
0	0.0
60	2.1
120	2.1
180	0.0
240	2.1
300	2.1

**C=C(C)/C=N/O**

C1-C2-C4-N5 angle (degrees)	torsional energy (kcal/mol)
0	4.0
60	5.0
120	5.7
180	0.0
240	5.7
300	5.0

**C[SiH2]OC(C)=O**

Si2-O3-C4-C5 angle (degrees)	torsional energy (kcal/mol)
0	6.3
60	7.0
120	4.7
180	0.0
240	4.7
300	7.0

**C[S@@](=O)c1cc(=O)cco1**

C1-S2-C4-C5 angle (degrees)	torsional energy (kcal/mol)
0	3.7
60	4.0
120	1.7
180	4.4
240	0.0
300	3.7